Computed positions (Å) and forces (eV/Å, ±0.009), one bond to hydrogen stretched or pressed. Atoms in the order of the SMILES, hydrogens last

molecule	bond	relaxed length (Å)	length (Å)	force on H, away from its neighbour (eV/Å)	energy above the relaxed shape (eV)
CP(C)C[C@](N)(O)c1ccco1	N6–H21	1.012	1.316	-5.358	1.115
O=C(/C=C(\O)Oc1ccccc1)COC(F)(F)F	C9–H22	1.080	0.993	3.936	0.157

**CP(C)C[C@](N)(O)c1ccco1**

Positions:
C1 0.009 -1.695 -1.345
P2 1.458 -0.649 -0.927
C3 2.095 -0.353 -2.623
C4 0.630 0.988 -0.682
C5 0.237 1.292 0.769
N6 -0.408 2.573 0.809
O7 1.403 1.320 1.587
C8 -0.739 0.279 1.303
C9 -2.093 0.199 1.293
C10 -2.421 -1.066 1.882
C11 -1.242 -1.650 2.202
O12 -0.202 -0.843 1.856
H13 0.361 -2.661 -1.708
H14 -0.608 -1.231 -2.116
H15 -0.602 -1.870 -0.460
H16 2.920 0.358 -2.586
H17 2.474 -1.288 -3.033
H18 1.320 0.035 -3.286
H19 1.349 1.754 -0.983
H20 -0.253 1.070 -1.320
H21 0.413 3.482 0.328
H22 -0.604 2.817 1.772
H23 1.832 0.457 1.525
H24 -2.762 0.947 0.909
H25 -3.401 -1.477 2.051
H26 -0.977 -2.579 2.671

Forces:
C1 -0.013 -0.015 -0.003
P2 -0.005 0.012 0.004
C3 -0.007 0.011 -0.007
C4 -0.010 -0.059 0.014
C5 0.434 0.293 -0.127
N6 2.558 3.229 -2.134
O7 -0.007 -0.089 -0.005
C8 -0.103 0.075 0.008
C9 0.032 -0.035 0.013
C10 -0.059 0.017 -0.001
C11 0.036 -0.012 -0.001
O12 0.012 0.024 0.012
H13 0.007 -0.004 0.001
H14 0.002 0.000 -0.005
H15 0.001 0.005 -0.003
H16 0.005 0.002 0.000
H17 0.003 -0.009 -0.003
H18 0.002 -0.005 0.004
H19 -0.005 0.000 0.019
H20 0.007 0.009 0.007
H21 -3.160 -3.747 2.183
H22 0.272 0.260 0.046
H23 0.003 0.011 -0.001
H24 -0.011 0.011 -0.013
H25 0.016 0.005 0.002
H26 -0.006 0.012 -0.011

**O=C(/C=C(\O)Oc1ccccc1)COC(F)(F)F**

Positions:
O1 0.111 2.131 1.798
C2 -0.833 1.949 0.988
C3 -0.875 0.887 0.067
C4 0.203 0.019 0.077
O5 1.204 0.156 0.882
O6 0.224 -0.993 -0.779
C7 1.282 -1.909 -0.736
C8 2.054 -2.031 -1.877
C9 3.060 -2.990 -1.905
C10 3.280 -3.805 -0.799
C11 2.487 -3.665 0.336
C12 1.474 -2.715 0.374
C13 -1.946 2.960 1.069
O14 -2.916 2.701 0.051
C15 -4.017 3.459 0.119
F16 -4.701 3.265 1.252
F17 -4.799 3.149 -0.897
F18 -3.743 4.766 0.059
H19 -1.690 0.744 -0.619
H20 0.963 1.008 1.433
H21 1.861 -1.388 -2.723
H22 3.623 -3.088 -2.717
H23 4.065 -4.546 -0.822
H24 2.654 -4.299 1.195
H25 0.849 -2.596 1.246
H26 -1.521 3.954 0.943
H27 -2.402 2.888 2.056

Forces:
O1 0.026 0.010 0.030
C2 -0.011 -0.016 -0.046
C3 -0.006 -0.003 -0.005
C4 -0.033 0.028 0.013
O5 0.021 -0.014 0.001
O6 -0.005 -0.009 -0.003
C7 -0.001 0.011 -0.013
C8 -0.050 0.002 0.077
C9 -2.123 0.352 3.132
C10 -0.082 0.067 0.035
C11 0.040 -0.044 0.009
C12 -0.013 0.002 -0.014
C13 -0.031 -0.021 -0.005
O14 0.018 0.007 0.010
C15 0.004 0.003 -0.001
F16 -0.009 -0.004 0.015
F17 -0.003 -0.008 -0.004
F18 0.009 0.005 -0.007
H19 0.016 0.003 0.008
H20 -0.003 0.005 0.000
H21 0.004 0.000 -0.003
H22 2.228 -0.390 -3.221
H23 0.009 -0.013 -0.001
H24 -0.008 0.009 -0.003
H25 0.003 0.001 -0.003
H26 0.005 0.017 -0.007
H27 -0.003 0.000 0.007